Calculated reaction enthalpies from bond strengths (isolated molecules, 298.15 K, bond dissociation enthalpies in kJ/mol, ±2 kJ/mol)

COc1ccc(CC(O)S(C)=O)cc1 + chlorine, ClCl -> CS(=O)C(O)CCl + COc1ccc(Cl)cc1; broken C-C in COc1ccc(CC(O)S(C)=O)cc1 437, Cl-Cl in chlorine, ClCl 242; formed C-Cl in CS(=O)C(O)CCl 351, C-Cl in COc1ccc(Cl)cc1 408; ΔH 679 - 759 = -80 kJ/mol

CP(C)C(O)CCCl + hydrogen peroxide, OO -> OCCl + CP(C)C(O)CO; broken C-C in CP(C)C(O)CCCl 368, O-O in hydrogen peroxide, OO 210; formed C-O in OCCl 396, C-O in CP(C)C(O)CO 397; ΔH 578 - 793 = -215 kJ/mol